Bond dissociation enthalpies, computed (gas phase, 298.15 K, machine-learned potential, ±0.02 eV):

COS(=O)(=O)c1cccc([Si](C)(C)C)c1

bond	radicals formed	bond dissociation enthalpy (eV)
O-S	methoxy radical (C[O]) + C[Si](C)(C)c1cccc([S](=O)=O)c1	3.478
C-O	methyl radical ([CH3]) + C[Si](C)(C)c1cccc(S([O])(=O)=O)c1	3.760
C-S	CO[S](=O)=O + C[Si](C)(C)c1c[c]ccc1	3.858
C-Si	COS(=O)(=O)c1cccc([Si](C)C)c1 + methyl radical ([CH3])	3.974
C-H	[CH2]OS(=O)(=O)c1cccc([Si](C)(C)C)c1 + hydrogen atom ([H])	4.354
C-H	[CH2][Si](C)(C)c1cccc(S(=O)(=O)OC)c1 + hydrogen atom ([H])	4.397
C-Si	COS(=O)(=O)c1c[c]ccc1 + C[Si](C)C	4.521
C-H	COS(=O)(=O)c1cc[c]c([Si](C)(C)C)c1 + hydrogen atom ([H])	4.813
C-H	COS(=O)(=O)c1[c]c([Si](C)(C)C)ccc1 + hydrogen atom ([H])	4.882
C-H	COS(=O)(=O)c1c[c]cc([Si](C)(C)C)c1 + hydrogen atom ([H])	4.891
C-H	COS(=O)(=O)c1[c]ccc([Si](C)(C)C)c1 + hydrogen atom ([H])	4.965

C#CCC=CCC#CC

bond	radicals formed	bond dissociation enthalpy (eV)
C-H	C#CCC=C[CH]C#CC + hydrogen atom ([H])	3.403
C-H	C#C[CH]C=CCC#CC + hydrogen atom ([H])	3.417
C-C	[CH]=CCC#C + [CH2]C#CC	3.920
C-C	C#C[CH2] + [CH]=CCC#CC	3.935
C-H	C#CCC=CCC#C[CH2] + hydrogen atom ([H])	3.942
C-C	C#CCC=C[CH2] + [C]#CC	4.764
C-H	C#CCC=[C]CC#CC + hydrogen atom ([H])	4.791
C-C	[C]#C + [CH2]C=CCC#CC	4.795
C-H	C#CC[C]=CCC#CC + hydrogen atom ([H])	4.804
C-C	[C]#CCC=CCC#C + methyl radical ([CH3])	5.438
C-H	[C]#CCC=CCC#CC + hydrogen atom ([H])	5.781